Calculated molecules in contact (gas phase, best geometry found, against the relaxed molecules far apart, machine-learned potential, ±0.1 kcal/mol)

pair,binding energy (kcal/mol)
O=[N+]([O-])CC=S with Nc1ccccc1,8.7
CC#CCC#N with c1ccoc1,4.0